# Conformers, computed (gas phase, atoms numbered as in the SMILES, hydrogens last, ±0.1 kcal/mol)

## F[C@H]1CCC[C@@H](F)O1

conformer	shape	relative energy (kcal/mol)
1	F1 on C2 axial; F7 on C6 axial	0.00
2	differs in other angles	3.19

## F[C@H]1CCC[C@H](c2ccccc2)O1

conformer	shape	relative energy (kcal/mol)
1	C5-C6-C7-C8 -81°; F1 on C2 axial; C7 on C6 equatorial	0.00
2	C5-C6-C7-C8 1°; F1 on C2 axial; C7 on C6 equatorial	1.22
3	C5-C6-C7-C8 -90°	4.20
4	C5-C6-C7-C8 -102°	4.88

## N#C[C@H]1CCC[C@H](C(N)=O)O1

conformer	shape	relative energy (kcal/mol)
1	C6-C7-C8-N9 -127°; C7-C8-N9-H20 -177°; C2 on C3 axial; C8 on C7 equatorial	0.00
2	C6-C7-C8-N9 -154°; C7-C8-N9-H20 -172°; C2 on C3 equatorial; C8 on C7 axial	1.84
3	C6-C7-C8-N9 96°; C7-C8-N9-H20 16°; C2 on C3 equatorial; C8 on C7 axial	5.07
4	C6-C7-C8-N9 -134°; C7-C8-N9-H20 -178°	5.18

## N#C[C@H]1CCC[C@@H](C(N)=O)O1

conformer	shape	relative energy (kcal/mol)
1	C6-C7-C8-N9 122°; C7-C8-N9-H20 2°; C2 on C3 equatorial; C8 on C7 equatorial	0.00
2	C6-C7-C8-N9 124°; C7-C8-N9-H20 3°	5.21
3	C6-C7-C8-N9 119°; C7-C8-N9-H20 -178°	5.60

## N#C[C@H]1CCC[C@H](C=O)O1

conformer	shape	relative energy (kcal/mol)
1	C6-C7-C8-O9 40°; C2 on C3 axial; C8 on C7 equatorial	0.00
2	C6-C7-C8-O9 24°; C2 on C3 equatorial; C8 on C7 axial	2.29
3	C6-C7-C8-O9 -119°; C2 on C3 equatorial; C8 on C7 axial	2.75
4	C6-C7-C8-O9 33°	5.23
5	C6-C7-C8-O9 27°	5.32

## N#C[C@H]1CCC[C@@H](C=O)O1

conformer	shape	relative energy (kcal/mol)
1	C6-C7-C8-O9 -48°; C2 on C3 equatorial; C8 on C7 equatorial	0.00
2	C6-C7-C8-O9 120°; C2 on C3 equatorial; C8 on C7 equatorial	2.68
3	C6-C7-C8-O9 -36°	5.09
4	C6-C7-C8-O9 -32°	5.62